Heats of reaction (calculated, gas phase, 298.15 K, from a machine-learned potential, ±0.7 kcal/mol)

| reaction | heat of reaction (kcal/mol) | Gibbs energy of reaction (kcal/mol) |
| --- | --- | --- |
| O=C(C=Cc1ccco1)COc1ccccc1 + O (water) ⇌ O=C(COc1ccccc1)C(O)Cc1ccco1 | -4.5 | 6.9 |
| O=C(O)CC(=O)C=CBr + ClCl (chlorine) ⇌ O=C(O)C(Cl)C(=O)C=CBr + Cl (hydrogen chloride) | -22.7 | -22.4 |
| O=C(O)CC(=O)C=CCF + [H][H] (hydrogen) ⇌ O=C(O)CC(=O)CCCF | -29.4 | -20.4 |
| O=C(O)CC(=O)C=CCO + CN (methylamine) ⇌ CN=C(C=CCO)CC(=O)O + O (water) | -2.1 | -0.8 |
| O=C(O)CC(=O)C=COC(F)(F)F + Cl (hydrogen chloride) ⇌ O=C(O)CC(=O)C(Cl)COC(F)(F)F | -10.8 | 0.0 |
| O=C(O)CC=CC(=O)CC(F)F + CN (methylamine) ⇌ CN=C(C=CCC(=O)O)CC(F)F + O (water) | -0.5 | 0.9 |
| O=C(O)CC=CC(=O)CCO + O (water) ⇌ O=C(O)CCC(O)C(=O)CCO | -9.4 | 2.4 |
| O=CC=CC(=O)Cc1ccc(C(F)(F)F)cc1 + CO (methanol) ⇌ COC(O)C=CC(=O)Cc1ccc(C(F)(F)F)cc1 | -9.6 | 3.2 |